Tautomers, calculated (isolated molecules, 298.15 K, ±2 kJ/mol):

| tautomer A | tautomer B | ΔH (A to B) (kJ/mol) | ΔG (A to B) (kJ/mol) | B at equilibrium (%) |
| --- | --- | --- | --- | --- |
| C=CCC(C)NC(C)=O | C=CCC(C)N=C(C)O | 53.0 | 54.2 | <1 |
| C=CCC(C)NC(C)=O | C=CCC(C)NC(=C)O | 106.6 | 109.3 | <1 |
| C#Cc1c[nH]c(N(C)C)n1 | C#Cc1cnc(N(C)C)[nH]1 | -4.9 | -5.4 | 90 |
| COC(=O)C1NC(=O)C1S(C)=O | COC(O)=C1NC(=O)C1S(C)=O | 91.6 | 94.6 | <1 |
| COC(=O)C1NC(=O)C1S(C)=O | COC(=O)C1N=C(O)C1S(C)=O | 68.1 | 69.3 | <1 |
| COC(=O)C1NC(=O)C1S(C)=O | COC(O)=C1NC(O)=C1S(C)=O | 221.8 | 222.8 | <1 |
| COC(=O)C1NC(=O)C1S(C)=O | COC(O)=C1N=C(O)C1S(C)=O | 163.6 | 167.6 | <1 |
| CC(=O)Nc1ccc(C(=O)O)nn1 | CC(O)=Nc1ccc(C(=O)O)nn1 | 25.1 | 28.5 | <1 |
| CC(=O)Nc1ccc(C(=O)O)nn1 | C=C(O)N=C1C=CC(=C(O)O)N=N1 | 255.8 | 259.6 | <1 |
| CC(=O)Nc1ccc(C(=O)O)nn1 | CC(=O)N=C1C=CC(C(=O)O)N=N1 | 189.8 | 187.8 | <1 |
| CC(=O)Nc1ccc(C(=O)O)nn1 | C=C(O)N=c1ccc(C(=O)O)n[nH]1 | 123.5 | 127.2 | <1 |